Conformers, computed (gas phase, atoms numbered as in the SMILES, hydrogens last, ±0.1 kcal/mol)

**C=CCC(=O)c1cccc(C(C)(C)C)c1**

conformer	shape	relative energy (kcal/mol)
1	C1-C2-C3-C4 128°; C2-C3-C4-O5 4°; C3-C4-C6-C7 -3°; C9-C10-C11-C12 1°	0.00
2	C1-C2-C3-C4 -126°; C2-C3-C4-O5 -97°; C3-C4-C6-C7 179°; C9-C10-C11-C12 180°	0.07
3	C1-C2-C3-C4 128°; C2-C3-C4-O5 3°; C3-C4-C6-C7 178°; C9-C10-C11-C12 -57°	0.21
4	C1-C2-C3-C4 126°; C2-C3-C4-O5 93°; C3-C4-C6-C7 3°; C9-C10-C11-C12 -59°	0.21
5	C1-C2-C3-C4 126°; C2-C3-C4-O5 92°; C3-C4-C6-C7 8°; C9-C10-C11-C12 -60°	0.23

**CO/C(=N/O)c1nnsn1**

conformer	shape	relative energy (kcal/mol)
1	C1-O2-C3-N4 -1°; C3-N4-O5-H14 0°; O2-C3-C6-N7 180°; hydrogen bond O5-H···N7 1.83 Å	0.00
2	C1-O2-C3-N4 0°; C3-N4-O5-H14 178°; O2-C3-C6-N7 103°	0.21
3	C1-O2-C3-N4 0°; C3-N4-O5-H14 0°; O2-C3-C6-N7 -1°; hydrogen bond O5-H···N10 1.84 Å	1.09
4	C1-O2-C3-N4 0°; C3-N4-O5-H14 180°; O2-C3-C6-N7 0°	1.39
5	C1-O2-C3-N4 146°; C3-N4-O5-H14 -178°; O2-C3-C6-N7 -61°	5.24

14
CO/C(=N/O)c1nnsn1 conformer 1, 0.00 kcal/mol
C 0.7222 -2.3820 -0.3662
O -0.1305 -1.2616 -0.6029
C 0.1736 -0.1506 0.0903
N 1.1651 -0.1554 0.9030
O 1.4787 0.9804 1.6132
C -0.7445 0.9537 -0.2256
N -0.5993 2.1720 0.3830
N -1.4909 3.0224 -0.0171
S -2.4594 2.2767 -1.1204
N -1.7359 0.8396 -1.0942
H 0.6868 -2.6742 0.6810
H 0.3352 -3.1701 -1.0017
H 1.7496 -2.1403 -0.6291
H 0.8492 1.6895 1.3866

14
CO/C(=N/O)c1nnsn1 conformer 2, 0.21 kcal/mol
C 0.8333 -1.9543 -1.2683
O -0.2326 -1.1081 -0.8304
C 0.1372 -0.0799 -0.0609
N 1.3560 0.1148 0.2583
O 1.4751 1.2713 1.0484
C -0.9951 0.7750 0.3607
N -1.4923 0.6842 1.6323
N -2.4707 1.5122 1.8066
S -2.7222 2.3544 0.4041
N -1.5549 1.6425 -0.4565
H 1.3388 -2.3962 -0.4126
H 1.5514 -1.3822 -1.8516
H 0.3623 -2.7179 -1.8755
H 2.4136 1.2842 1.2455

14
CO/C(=N/O)c1nnsn1 conformer 3, 1.09 kcal/mol
C 0.4809 -1.3705 -2.0258
O 0.5278 -1.0864 -0.6276
C -0.0662 0.0581 -0.2522
N -0.6209 0.8110 -1.1300
O -1.2244 1.9825 -0.7294
C 0.0226 0.2712 1.1999
N 0.6433 -0.6444 2.0149
N 0.6087 -0.2699 3.2480
S -0.1777 1.1835 3.3699
N -0.4853 1.3401 1.7916
H 1.0078 -2.3107 -2.1396
H 0.9688 -0.5803 -2.5920
H -0.5499 -1.4596 -2.3617
H -1.1358 2.0754 0.2341

14
CO/C(=N/O)c1nnsn1 conformer 4, 1.39 kcal/mol
C -1.7726 -1.4157 -0.8050
O -0.6837 -1.1221 0.0671
C -0.0850 0.0619 -0.1264
N -0.5114 0.8356 -1.0523
O 0.1934 2.0339 -1.1501
C 1.0257 0.2725 0.8234
N 1.2990 -0.7124 1.7471
N 2.2890 -0.3844 2.5045
S 2.8406 1.1146 2.0515
N 1.7874 1.3505 0.8567
H -2.1244 -2.3937 -0.4981
H -2.5589 -0.6712 -0.6990
H -1.4391 -1.4325 -1.8406
H -0.2602 2.4630 -1.8788

**CO/C(=N\O)c1nnsn1**

conformer	shape	relative energy (kcal/mol)
1	C1-O2-C3-N4 -44°; C3-N4-O5-H14 -179°; O2-C3-C6-N7 162°	0.00
2	C1-O2-C3-N4 154°; C3-N4-O5-H14 180°; O2-C3-C6-N7 -39°	0.44
3	C1-O2-C3-N4 143°; C3-N4-O5-H14 0°; O2-C3-C6-N7 -31°	0.74

14
CO/C(=N\O)c1nnsn1 conformer 1, 0.00 kcal/mol
C -1.2539 -1.5091 -0.9660
O -0.0080 -1.1281 -0.3633
C 0.2301 0.1728 -0.1653
N 0.0348 1.1669 -0.9482
O -0.4688 0.7641 -2.1854
C 0.8483 0.4727 1.1391
N 1.4939 1.6640 1.3675
N 1.9543 1.7225 2.5700
S 1.5812 0.3103 3.3634
N 0.8068 -0.3916 2.1342
H -1.4766 -2.4907 -0.5614
H -2.0372 -0.8068 -0.6904
H -1.1626 -1.5486 -2.0457
H -0.5423 1.6016 -2.6486

14
CO/C(=N\O)c1nnsn1 conformer 2, 0.44 kcal/mol
C 0.7274 -1.4691 1.0324
O 1.1044 -0.8303 -0.1918
C 0.4700 0.2997 -0.5250
N 0.9917 1.2012 -1.2671
O 2.3025 0.8792 -1.6034
C -0.9309 0.5347 -0.1209
N -1.8378 -0.4940 -0.1504
N -3.0188 -0.0906 0.1902
S -2.9524 1.5272 0.5326
N -1.3774 1.7211 0.2481
H 1.5315 -2.1618 1.2537
H -0.2106 -2.0046 0.9165
H 0.6474 -0.7389 1.8371
H 2.5528 1.6261 -2.1520

14
CO/C(=N\O)c1nnsn1 conformer 3, 0.74 kcal/mol
C 0.1793 0.7280 1.6756
O -0.1710 1.2548 0.3875
C -0.4847 0.3656 -0.5832
N -1.4005 0.6173 -1.4415
O -2.0629 1.8037 -1.2337
C 0.2935 -0.8711 -0.7471
N 1.6245 -0.8905 -0.4182
N 2.1538 -2.0449 -0.6685
S 0.9899 -3.0413 -1.2902
N -0.2248 -1.9846 -1.2322
H 0.1500 1.5733 2.3536
H 1.1775 0.3014 1.6500
H -0.5482 -0.0197 1.9884
H -1.6764 2.2080 -0.4404

**N#CC[C@H](CN)Cc1ccco1**

conformer	shape	relative energy (kcal/mol)
1	C2-C3-C4-C5 67°; C3-C4-C5-N6 61°; C4-C5-N6-H18 -166°; C3-C4-C7-C8 -57°; C4-C7-C8-C9 112°	0.00
2	C2-C3-C4-C5 -64°; C3-C4-C5-N6 -63°; C4-C5-N6-H18 -87°; C3-C4-C7-C8 177°; C4-C7-C8-C9 89°	0.68
3	C2-C3-C4-C5 -179°; C3-C4-C5-N6 -178°; C4-C5-N6-H18 83°; C3-C4-C7-C8 61°; C4-C7-C8-C9 -98°	0.80
4	C2-C3-C4-C5 62°; C3-C4-C5-N6 60°; C4-C5-N6-H18 -69°; C3-C4-C7-C8 -56°; C4-C7-C8-C9 115°	1.39
5	C2-C3-C4-C5 -173°; C3-C4-C5-N6 62°; C4-C5-N6-H18 -171°; C3-C4-C7-C8 -177°; C4-C7-C8-C9 -121°	1.43